Computed heats of reaction (gas phase, 298.15 K, ±0.7 kcal/mol):

{"reaction": "COc1cnc(S(C)(=O)=O)nc1 + chlorine, ClCl → CS(=O)(=O)c1ncc(OCCl)cn1 + hydrogen chloride, Cl", "type": "chlorination of a saturated carbon", "heat_of_reaction_kcal_per_mol": -28.7, "gibbs_energy_of_reaction_kcal_per_mol": -27.9, "log10_k": 20.4}
{"reaction": "COc1cnc(S(C)(=O)=O)nc1 + chlorine, ClCl → COc1cnc(S(=O)(=O)CCl)nc1 + hydrogen chloride, Cl", "type": "chlorination of a saturated carbon", "heat_of_reaction_kcal_per_mol": -23.0, "gibbs_energy_of_reaction_kcal_per_mol": -22.2, "log10_k": 16.3}
{"reaction": "COc1cnc(S(C)(=O)=O)nc1 + nitric acid, O[N+](=O)[O-] → COc1cnc(S(C)(=O)=O)nc1[N+](=O)[O-] + water, O", "type": "nitration of the aromatic ring with nitric acid", "heat_of_reaction_kcal_per_mol": -21.4, "gibbs_energy_of_reaction_kcal_per_mol": -20.3, "log10_k": 14.9}
{"reaction": "COc1cnc(S(C)(=O)=O)nc1 + chlorine, ClCl → COc1cnc(S(C)(=O)=O)nc1Cl + hydrogen chloride, Cl", "type": "chlorination of the aromatic ring", "heat_of_reaction_kcal_per_mol": -28.9, "gibbs_energy_of_reaction_kcal_per_mol": -28.2, "log10_k": 20.7}
{"reaction": "COc1cnc(S)nc1 + chlorine, ClCl → Sc1ncc(OCCl)cn1 + hydrogen chloride, Cl", "type": "chlorination of a saturated carbon", "heat_of_reaction_kcal_per_mol": -29.3, "gibbs_energy_of_reaction_kcal_per_mol": -28.6, "log10_k": 21.0}
{"reaction": "COc1cnc(S)nc1 + chlorine, ClCl → COc1cnc(S)nc1Cl + hydrogen chloride, Cl", "type": "chlorination of the aromatic ring", "heat_of_reaction_kcal_per_mol": -29.4, "gibbs_energy_of_reaction_kcal_per_mol": -28.8, "log10_k": 21.1}
{"reaction": "COc1cnc(S)nc1 + nitric acid, O[N+](=O)[O-] → COc1cnc(S)nc1[N+](=O)[O-] + water, O", "type": "nitration of the aromatic ring with nitric acid", "heat_of_reaction_kcal_per_mol": -22.9, "gibbs_energy_of_reaction_kcal_per_mol": -21.9, "log10_k": 16.1}
{"reaction": "COc1cnc(SC)nc1 + nitric acid, O[N+](=O)[O-] → COc1cnc(SC)nc1[N+](=O)[O-] + water, O", "type": "nitration of the aromatic ring with nitric acid", "heat_of_reaction_kcal_per_mol": -23.4, "gibbs_energy_of_reaction_kcal_per_mol": -22.5, "log10_k": 16.5}
{"reaction": "COc1cnc(SC)nc1 + hydrogen peroxide, OO → COc1cnc(S(C)=O)nc1 + water, O", "type": "oxidation of the sulfur atom with hydrogen peroxide", "heat_of_reaction_kcal_per_mol": -44.4, "gibbs_energy_of_reaction_kcal_per_mol": -43.1, "log10_k": 31.6}
{"reaction": "COc1cnc(SC)nc1 + chlorine, ClCl → CSc1ncc(OCCl)cn1 + hydrogen chloride, Cl", "type": "chlorination of a saturated carbon", "heat_of_reaction_kcal_per_mol": -29.5, "gibbs_energy_of_reaction_kcal_per_mol": -28.8, "log10_k": 21.1}
{"reaction": "COc1cnc(SC)nc1 + chlorine, ClCl → COc1cnc(SCCl)nc1 + hydrogen chloride, Cl", "type": "chlorination of a saturated carbon", "heat_of_reaction_kcal_per_mol": -26.2, "gibbs_energy_of_reaction_kcal_per_mol": -25.5, "log10_k": 18.7}
{"reaction": "COc1cnc(SC)nc1 + chlorine, ClCl → COc1cnc(SC)nc1Cl + hydrogen chloride, Cl", "type": "chlorination of the aromatic ring", "heat_of_reaction_kcal_per_mol": -29.6, "gibbs_energy_of_reaction_kcal_per_mol": -29.1, "log10_k": 21.3}
{"reaction": "COc1cnc([N+](=O)[O-])nc1 + chlorine, ClCl → O=[N+]([O-])c1ncc(OCCl)cn1 + hydrogen chloride, Cl", "type": "chlorination of a saturated carbon", "heat_of_reaction_kcal_per_mol": -28.4, "gibbs_energy_of_reaction_kcal_per_mol": -27.7, "log10_k": 20.3}
{"reaction": "COc1cnc([N+](=O)[O-])nc1 + 3 hydrogen, [H][H] → COc1cnc(N)nc1 + 2 water, O", "type": "reduction of the nitro group with hydrogen", "heat_of_reaction_kcal_per_mol": -123.5, "gibbs_energy_of_reaction_kcal_per_mol": -120.1, "log10_k": 88.0}
{"reaction": "COc1cnc([N+](=O)[O-])nc1 + chlorine, ClCl → COc1cnc([N+](=O)[O-])nc1Cl + hydrogen chloride, Cl", "type": "chlorination of the aromatic ring", "heat_of_reaction_kcal_per_mol": -28.7, "gibbs_energy_of_reaction_kcal_per_mol": -28.1, "log10_k": 20.6}
{"reaction": "COc1cnc([N+](=O)[O-])nc1 + nitric acid, O[N+](=O)[O-] → COc1cnc([N+](=O)[O-])nc1[N+](=O)[O-] + water, O", "type": "nitration of the aromatic ring with nitric acid", "heat_of_reaction_kcal_per_mol": -20.6, "gibbs_energy_of_reaction_kcal_per_mol": -19.7, "log10_k": 14.4}